# Computed bond strengths (isolated molecules, 298.15 K, machine-learned potential, ±0.5 kcal/mol)

## CC(C)(C)CCN=[N+]=[N-]

bond  radicals formed                                   bond dissociation enthalpy (kcal/mol)
C-N   [CH2]CC(C)(C)C + [N]=[N+]=[N-]                    71.7
C-C   [CH2]C(C)(C)C + [CH2]N=[N+]=[N-]                  81.0
C-C   methyl radical, [CH3] + C[C](C)CCN=[N+]=[N-]      86.1
C-C   tert-butyl radical, C[C](C)C + [CH2]CN=[N+]=[N-]  86.8
C-H   CC(C)(C)C[CH]N=[N+]=[N-] + hydrogen atom, [H]     88.9
C-H   CC(C)(C)[CH]CN=[N+]=[N-] + hydrogen atom, [H]     99.0
C-H   [CH2]C(C)(C)CCN=[N+]=[N-] + hydrogen atom, [H]    101.8

## Nn1ccc(=O)cc1

bond  radicals formed                        bond dissociation enthalpy (kcal/mol)
N-N   amino radical, [NH2] + O=C1C=C[N]C=C1  55.8
N-H   [NH]n1ccc(=O)cc1 + hydrogen atom, [H]  82.9
C-H   Nn1[c]cc(=O)cc1 + hydrogen atom, [H]   111.5
C-H   Nn1c[c]c(=O)cc1 + hydrogen atom, [H]   115.5